Computed reaction enthalpies from bond strengths (isolated molecules, 298.15 K, bond dissociation enthalpies in kJ/mol, ±2 kJ/mol)

NC(=O)NBr + CCl -> CNC(=O)NBr + Cl; broken N-H in NC(=O)NBr 464, C-Cl in CCl 350; formed N-C in CNC(=O)NBr 391, H-Cl in Cl 431; ΔH 814 - 822 = -8 kJ/mol

CSc1cocc1CO + Cl -> OCc1cocc1Cl + CS; broken C-S in CSc1cocc1CO 394, Cl-H in Cl 431; formed C-Cl in OCc1cocc1Cl 425, S-H in CS 360; ΔH 825 - 785 = 40 kJ/mol